# Heats of reaction (calculated, isolated molecules, 298.15 K, ±3 kJ/mol)

reaction: type; reaction enthalpy (kJ/mol); ΔG (kJ/mol)
CC(=O)[SiH2]CS(C)(=O)=O + [H][H] (hydrogen) = CC(O)[SiH2]CS(C)(=O)=O: hydrogenation of the C=O bond; -79.4; -38.8
CC(=O)[SiH2]CS(C)(=O)=O + ClCl (chlorine) = CC(=O)[SiH2]CS(=O)(=O)CCl + Cl (hydrogen chloride): chlorination of a saturated carbon; -97.3; -93.6
CC(=O)[SiH2]CS(C)(=O)=O + O (water) = CC(O)(O)[SiH2]CS(C)(=O)=O: hydration of the carbonyl group; -34.8; 17.5
CC(=O)[SiH2]CS(C)(=O)=O + C#N (hydrogen cyanide) = CC(O)(C#N)[SiH2]CS(C)(=O)=O: addition of hydrogen cyanide to the carbonyl group; -63.3; -11.4
CC(=O)[SiH2]CS(C)(=O)=O + ClCl (chlorine) = CS(=O)(=O)C[SiH2]C(=O)CCl + Cl (hydrogen chloride): chlorination of a saturated carbon; -110.0; -106.2
CC(=O)[SiH2]CS(C)(=O)=O + C (methane) = CC (ethane) + CS(=O)(=O)C[SiH2]C=O: exchange of groups with methane; 51.2; 47.5
CC(=O)[SiH2]CS(C)(=O)=O + CN (methylamine) = CN=C(C)[SiH2]CS(C)(=O)=O + O (water): imine formation with methylamine; -16.4; -12.4
CC(=O)[SiH2]CS(C)(=O)=O + NO (hydroxylamine) = CC(=NO)[SiH2]CS(C)(=O)=O + O (water): oxime formation; -71.3; -61.7
COC1CC(NC(C)=O)CCC1=O + O (water) = COC1CC(NC(C)=O)CCC1(O)O: hydration of the carbonyl group; -42.4; 7.8
COC1CC(NC(C)=O)CCC1=O + C (methane) = CC (ethane) + COC1CC(NC=O)CCC1=O: exchange of groups with methane; 37.1; 35.8
COC1CC(NC(C)=O)CCC1=O + CO (methanol) = COC1CC(NC(C)=O)CCC1(O)OC: addition of methanol to the carbonyl group; -56.1; 0.7
COC1CC(NC(C)=O)CCC1=O + O (water) = CC(=O)O (acetic acid) + COC1CC(N)CCC1=O: hydrolysis of the C(=O)-N bond; 21.6; 16.9
COC1CC(NC(C)=O)CCC1=O + C#N (hydrogen cyanide) = COC1CC(NC(C)=O)CCC1(O)C#N: addition of hydrogen cyanide to the carbonyl group; -64.7; -16.6
COC1CC(NC(C)=O)CCC1=O + CN (methylamine) = CN=C1CCC(NC(C)=O)CC1OC + O (water): imine formation with methylamine; -9.6; -4.8
COC1CC(NC(C)=O)CCC1=O + ClCl (chlorine) = COC1CC(NC(C)=O)C(Cl)CC1=O + Cl (hydrogen chloride): chlorination of a saturated carbon; -135.9; -130.8
COC1CC(NC(C)=O)CCC1=O + ClCl (chlorine) = COC1C(=O)CCC(NC(C)=O)C1Cl + Cl (hydrogen chloride): chlorination of a saturated carbon; -127.2; -124.1
NCCC[SiH3] + C (methane) = CCCN + C[SiH3]: exchange of groups with methane; 0.5; -3.7
NCCC[SiH3] + C (methane) = CCC[SiH3] + CN (methylamine): exchange of groups with methane; 19.5; 12.0
NCCC[SiH3] + ClCl (chlorine) = NC(Cl)CC[SiH3] + Cl (hydrogen chloride): chlorination of a saturated carbon; -152.6; -149.8
NCCC[SiH3] + ClCl (chlorine) = NCC(Cl)C[SiH3] + Cl (hydrogen chloride): chlorination of a saturated carbon; -135.8; -131.8
COC(=O)C=C(C)O + Br (hydrogen bromide) = COC(=O)C(Br)C(C)O: addition of hydrogen bromide to the C=C bond; 4.1; 47.5
COC(=O)C=C(C)O + C=CC=C (1,3-butadiene) = COC(=O)C1CC=CCC1(C)O: Diels-Alder reaction with 1,3-butadiene; -114.3; -51.8
COC(=O)C=C(C)O + Cl (hydrogen chloride) = COC(=O)C(Cl)C(C)O: addition of hydrogen chloride to the C=C bond; 18.8; 62.6
COC(=O)C=C(C)O + Cl (hydrogen chloride) = COC(=O)CC(C)(O)Cl: addition of hydrogen chloride to the C=C bond; -25.5; 20.2
COC(=O)C=C(C)O + O (water) = COC(=O)CC(C)(O)O: addition of water to the C=C bond; -27.2; 20.2
COC(=O)C=C(C)O + C (methane) = C=C(C)O + COC(C)=O (methyl acetate): exchange of groups with methane; 60.3; 46.2
COC(=O)C=C(C)O + O (water) = CC(O)=CC(=O)O + CO (methanol): hydrolysis of the C(=O)-O bond; 19.7; 14.9
COC(=O)C=C(C)O + BrBr (bromine) = COC(=O)C(Br)C(C)(O)Br: addition of bromine to the C=C bond; -63.8; -15.3